## Computed conformers (isolated molecules, atoms numbered as in the SMILES, hydrogens last, ±0.1 kcal/mol)

### C[C@@H]([C@@H]1CCSC1)[C@]12CCC[C@H]1C[C@H](C(F)F)S2

| conformer | shape | energy above the lowest (kcal/mol) |
| --- | --- | --- |
| 1 | C1-C2-C3-C4 -57°; C1-C2-C8-C9 163°; C13-C14-C15-F16 64° | 0.00 |
| 2 | C1-C2-C3-C4 35°; C1-C2-C8-C9 167°; C13-C14-C15-F16 -180° | 0.05 |
| 3 | C1-C2-C3-C4 40°; C1-C2-C8-C9 49°; C13-C14-C15-F16 63° | 0.24 |
| 4 | C1-C2-C3-C4 -58°; C1-C2-C8-C9 163°; C13-C14-C15-F16 -50° | 0.94 |
| 5 | C1-C2-C3-C4 34°; C1-C2-C8-C9 167°; C13-C14-C15-F16 -177° | 1.49 |

### O=C(O)C[C@@H]1NC(=O)[C@H]1CO

| conformer | shape | energy above the lowest (kcal/mol) |
| --- | --- | --- |
| 1 | O1-C2-O3-H12 0°; O1-C2-C4-C5 7°; C2-C4-C5-N6 -66°; C7-C9-C10-O11 46°; C9-C10-O11-H20 -72° | 0.00 |
| 2 | O1-C2-O3-H12 0°; O1-C2-C4-C5 5°; C2-C4-C5-N6 -65°; C7-C9-C10-O11 -67°; C9-C10-O11-H20 51° | 0.08 |
| 3 | O1-C2-O3-H12 -1°; O1-C2-C4-C5 1°; C2-C4-C5-N6 176°; C7-C9-C10-O11 180°; C9-C10-O11-H20 -48°; hydrogen bond O11-H···O1 2.00 Å | 0.43 |
| 4 | O1-C2-O3-H12 1°; O1-C2-C4-C5 6°; C2-C4-C5-N6 -65°; C7-C9-C10-O11 168°; C9-C10-O11-H20 179° | 1.01 |
| 5 | O1-C2-O3-H12 0°; O1-C2-C4-C5 0°; C2-C4-C5-N6 172°; C7-C9-C10-O11 -67°; C9-C10-O11-H20 53° | 1.09 |

### C#Cc1nc(OC(C)=O)c[nH]1

| conformer | shape | energy above the lowest (kcal/mol) |
| --- | --- | --- |
| 1 | N4-C5-O6-C7 180°; C5-O6-C7-C8 179° | 0.00 |
| 2 | N4-C5-O6-C7 -85°; C5-O6-C7-C8 173° | 1.79 |

### COCN(C)C(=O)CS(C)(=O)=O

| conformer | shape | energy above the lowest (kcal/mol) |
| --- | --- | --- |
| 1 | C1-O2-C3-N4 66°; O2-C3-N4-C5 -112°; C3-N4-C6-O7 173°; N4-C6-C8-S9 98°; C6-C8-S9-C10 66° | 0.00 |
| 2 | C1-O2-C3-N4 73°; O2-C3-N4-C5 70°; C3-N4-C6-O7 -169°; N4-C6-C8-S9 -94°; C6-C8-S9-C10 -64° | 0.38 |
| 3 | C1-O2-C3-N4 71°; O2-C3-N4-C5 70°; C3-N4-C6-O7 2°; N4-C6-C8-S9 95°; C6-C8-S9-C10 65° | 0.46 |
| 4 | C1-O2-C3-N4 -178°; O2-C3-N4-C5 92°; C3-N4-C6-O7 -177°; N4-C6-C8-S9 -96°; C6-C8-S9-C10 -61° | 0.51 |
| 5 | C1-O2-C3-N4 -62°; O2-C3-N4-C5 116°; C3-N4-C6-O7 -172°; N4-C6-C8-S9 108°; C6-C8-S9-C10 71° | 1.20 |